**Tautomeric equilibria, calculated (gas phase, 298.15 K, from a machine-learned potential, ±0.4 kcal/mol)**

tautomer A      tautomer B      ΔH (A to B) (kcal/mol)  ΔG (A to B) (kcal/mol)
CC(=O)On1cccc1  C=C(O)On1cccc1  23.9                    24.4